# Reaction thermochemistry (computed, gas phase, 298.15 K, ±0.03 eV)

reaction                                                                                                       type                                              reaction enthalpy (eV)  Gibbs energy of reaction (eV)
OCCOCC1CC1 + chlorine, ClCl ⇌ OCCOC(Cl)C1CC1 + hydrogen chloride, Cl                                           chlorination of a saturated carbon                -1.467                  -1.427
OCCOCC1CC1 + hydrogen, [H][H] ⇌ CC(C)COCCO                                                                     opening of the three-membered ring with hydrogen  -1.655                  -1.309
OCCOCC1CC1 ⇌ O=CCOCC1CC1 + hydrogen, [H][H]                                                                    loss of hydrogen from the alcohol                 0.887                   0.532
OCCOCC1CC1 + methane, C ⇌ ethanol, CCO + methoxymethylcyclopropane, COCC1CC1                                   exchange of groups with methane                   0.298                   0.203
OCCOCC1CC1 ⇌ C=COCC1CC1 + water, O                                                                             loss of water                                     0.250                   -0.213
OCCOCC1CC1 + hydrogen, [H][H] ⇌ CCCCOCCO                                                                       opening of the three-membered ring with hydrogen  -1.575                  -1.244
OCCOCC1CC1 + chlorine, ClCl ⇌ OCC(Cl)OCC1CC1 + hydrogen chloride, Cl                                           chlorination of a saturated carbon                -1.412                  -1.380
OCCOCC1CC1 + methane, C ⇌ methylcyclopropane, CC1CC1 + COCCO                                                   exchange of groups with methane                   0.246                   0.163
COC(=O)CCc1cccc(NC(C)=O)c1 + chlorine, ClCl ⇌ COC(=O)CCc1cc(Cl)cc(NC(C)=O)c1 + hydrogen chloride, Cl           chlorination of the aromatic ring                 -1.240                  -1.246
COC(=O)CCc1cccc(NC(C)=O)c1 + chlorine, ClCl ⇌ COC(=O)CC(Cl)c1cccc(NC(C)=O)c1 + hydrogen chloride, Cl           chlorination of a saturated carbon                -1.257                  -1.231
COC(=O)CCc1cccc(NC(C)=O)c1 + water, O ⇌ CC(=O)Nc1cccc(CCC(=O)O)c1 + methanol, CO                               hydrolysis of the C(=O)-O bond                    0.224                   0.186
COC(=O)CCc1cccc(NC(C)=O)c1 + chlorine, ClCl ⇌ COC(=O)CCc1ccc(Cl)c(NC(C)=O)c1 + hydrogen chloride, Cl           chlorination of the aromatic ring                 -1.316                  -1.285
COC(=O)CCc1cccc(NC(C)=O)c1 + methane, C ⇌ ethane, CC + COC(=O)CCc1cccc(NC=O)c1                                 exchange of groups with methane                   0.371                   0.362
COC(=O)CCc1cccc(NC(C)=O)c1 + nitric acid, O[N+](=O)[O-] ⇌ COC(=O)CCc1cc(NC(C)=O)cc([N+](=O)[O-])c1 + water, O  nitration of the aromatic ring with nitric acid   -1.302                  -1.236
COC(=O)CCc1cccc(NC(C)=O)c1 + methane, C ⇌ CC(=O)Nc1cccc(C)c1 + CCC(=O)OC                                       exchange of groups with methane                   0.152                   -0.024
COC(=O)CCc1cccc(NC(C)=O)c1 + water, O ⇌ acetic acid, CC(=O)O + COC(=O)CCc1cccc(N)c1                            hydrolysis of the C(=O)-N bond                    0.076                   0.009
CC(=O)Nc1cccc(N(C)C)c1 + nitric acid, O[N+](=O)[O-] ⇌ CC(=O)Nc1cc(N(C)C)ccc1[N+](=O)[O-] + water, O            nitration of the aromatic ring with nitric acid   -1.492                  -1.432
CC(=O)Nc1cccc(N(C)C)c1 + chlorine, ClCl ⇌ CC(=O)Nc1cccc(N(C)CCl)c1 + hydrogen chloride, Cl                     chlorination of a saturated carbon                -1.443                  -1.408
CC(=O)Nc1cccc(N(C)C)c1 + chlorine, ClCl ⇌ CN(C)c1cccc(NC(=O)CCl)c1 + hydrogen chloride, Cl                     chlorination of a saturated carbon                -1.178                  -1.123
CC(=O)Nc1cccc(N(C)C)c1 + methane, C ⇌ ethane, CC + CN(C)c1cccc(NC=O)c1                                         exchange of groups with methane                   0.368                   0.360
CC(=O)Nc1cccc(N(C)C)c1 + chlorine, ClCl ⇌ CC(=O)Nc1cc(Cl)cc(N(C)C)c1 + hydrogen chloride, Cl                   chlorination of the aromatic ring                 -1.299                  -1.281
CC(=O)Nc1cccc(N(C)C)c1 + chlorine, ClCl ⇌ CC(=O)Nc1cccc(N(C)C)c1Cl + hydrogen chloride, Cl                     chlorination of the aromatic ring                 -1.190                  -1.132
CC(=O)Nc1cccc(N(C)C)c1 + water, O ⇌ acetic acid, CC(=O)O + CN(C)c1cccc(N)c1                                    hydrolysis of the C(=O)-N bond                    0.098                   0.038
CC(=O)Nc1cccc(N(C)C)c1 + nitric acid, O[N+](=O)[O-] ⇌ CC(=O)Nc1cc(N(C)C)cc([N+](=O)[O-])c1 + water, O          nitration of the aromatic ring with nitric acid   -1.382                  -1.323